# Computed geometry of N[C@H](CCO)C1CCC1, C7H15NO (isolated molecules, Å, at the energy minimum)

24
N[C@H](CCO)C1CCC1
H -1.39 1.08 0.37
H -1.06 2.08 -2.12
H 1.08 -2.75 0.48
C 0.11 0.10 -0.84
C 1.01 -0.50 0.22
H 0.10 -0.58 -1.70
C -1.34 0.31 -0.40
H 1.55 1.26 -1.73
C 0.67 -1.84 0.91
N 0.63 1.39 -1.34
H 0.74 2.03 -0.56
C 1.33 -1.28 2.19
H -1.72 -0.62 0.04
H 2.02 -0.58 -0.20
H -2.17 -0.03 -2.35
C -2.26 0.71 -1.54
C 1.11 0.14 1.63
O -2.02 2.01 -2.03
H -0.40 -1.96 1.05
H -3.30 0.69 -1.21
H 0.15 0.54 1.95
H 1.88 0.88 1.80
H 0.87 -1.53 3.15
H 2.39 -1.53 2.23

Rotational constants (GHz): 3.523, 0.835, 0.771